Bonds broken and formed, computed (isolated molecules, 298.15 K, bond dissociation enthalpies in kJ/mol, machine-learned potential, ±2 kJ/mol)

C=C(C=CC)C(C)C + ClCl -> Cl + C=C(C=CCCl)C(C)C: ΔH -116 kJ/mol
  broken: H-C in C=C(C=CC)C(C)C 346, Cl-Cl in ClCl 242
  formed: H-Cl in Cl 431, C-Cl in C=C(C=CCCl)C(C)C 273